Relaxed molecules: calculated positions (Å); atoms in no particular order

atom x y z
C1 -0.646 0.529 1.025
C2 -1.260 0.716 2.391
C3 0.276 -1.345 -0.096
H4 1.608 3.681 -0.681
C5 -1.422 1.204 -0.093
H6 0.992 2.051 -1.017
H7 -0.704 0.151 3.136
H8 -2.296 0.375 2.397
C9 1.248 -3.382 -1.199
H10 -1.233 1.768 2.669
H11 -1.885 3.158 -0.865
H12 -2.015 3.035 0.892
O13 -0.143 3.276 0.233
H14 0.384 0.878 1.019
H15 -0.988 0.908 -1.048
H16 1.101 -2.925 -2.183
H17 -2.456 0.850 -0.078
C18 -1.426 2.723 0.031
H19 -0.805 -3.090 -0.577
H20 1.090 -4.454 -1.308
C21 0.203 -2.842 -0.242
N22 2.586 -3.172 -0.653
O23 -0.629 -0.900 0.785
H24 0.241 3.466 -1.795
C25 0.713 3.098 -0.879
H26 2.811 -2.188 -0.709
H27 0.331 -3.282 0.747
H28 3.271 -3.663 -1.211
O29 1.045 -0.627 -0.693

SMILES: COCC[C@@H](C)OC(=O)CCN

---

atom x y z
C1 -1.876 -1.286 0.491
H2 1.852 1.331 1.220
C3 2.284 1.777 0.336
Cl4 0.402 0.244 -2.674
H5 -1.055 -2.382 2.151
H6 0.031 -2.269 0.771
H7 0.561 -0.374 0.252
C8 -1.445 -0.119 0.006
H9 -2.147 0.600 -0.398
H10 3.251 2.247 0.428
C11 -1.015 -2.370 1.061
C12 1.645 1.772 -0.832
N13 -0.120 0.328 0.003
H14 -2.944 -1.451 0.480
C15 0.303 1.153 -1.049
H16 2.081 2.241 -1.703
H17 -0.456 1.903 -1.256
H18 -1.351 -3.346 0.715

SMILES: C=C[C@@H](Cl)N/C=C\C

---

atom x y z
H1 -1.179 1.700 -1.950
C2 0.069 -0.729 -0.288
C3 1.387 -0.477 1.817
H4 2.128 -1.273 0.054
C5 1.178 -1.247 0.591
H6 -2.398 1.226 -0.776
C7 -0.443 0.507 -0.356
H8 0.506 1.342 1.109
H9 -1.795 0.037 -1.946
O10 -0.087 1.584 0.389
H11 -0.341 -1.457 -0.972
N12 1.533 0.180 2.758
H13 0.961 -2.272 0.890
C14 -1.520 0.880 -1.320

SMILES: C/C(O)=C/CC#N

---

atom x y z
H1 -1.224 -2.468 0.394
F2 -0.254 1.124 -2.125
O3 -1.555 1.943 0.514
C4 0.201 -1.116 -1.531
H5 0.807 1.228 2.446
C6 0.421 2.075 1.884
H7 -1.493 0.128 -0.936
H8 0.454 -3.734 -0.775
Si9 0.135 -2.422 -0.181
O10 0.239 0.663 0.017
H11 1.102 -2.128 0.891
C12 -0.437 1.592 0.759
C13 -0.424 0.189 -1.131
H14 1.238 -0.930 -1.812
H15 -0.319 -1.485 -2.416
H16 -0.160 2.727 2.526
H17 1.271 2.617 1.476

SMILES: CC(=O)O[C@@H](F)C[SiH3]